Calculated conformers (gas phase, atoms numbered as in the SMILES, hydrogens last, from a machine-learned potential, ±0.1 kcal/mol):

CSc1cc(C)cc(Cc2ccccc2)n1

conformer: shape | energy above the lowest (kcal/mol)
- 1: C1-S2-C3-C4 180°; C7-C8-C9-C10 -12°; C8-C9-C10-C11 -76° | 0.00
- 2: C1-S2-C3-C4 176°; C7-C8-C9-C10 -119°; C8-C9-C10-C11 83° | 0.29
- 3: C1-S2-C3-C4 180°; C7-C8-C9-C10 69°; C8-C9-C10-C11 62° | 0.41
- 4: C1-S2-C3-C4 178°; C7-C8-C9-C10 60°; C8-C9-C10-C11 62° | 0.49
- 5: C1-S2-C3-C4 -177°; C7-C8-C9-C10 118°; C8-C9-C10-C11 139° | 0.58

CC(=O)NCC(=O)c1cccc(C)c1

- 1: C1-C2-N4-C5 178°; C2-N4-C5-C6 -174°; N4-C5-C6-O7 -1°; C5-C6-C8-C9 1° | 0.00
- 2: C1-C2-N4-C5 179°; C2-N4-C5-C6 -179°; N4-C5-C6-O7 0°; C5-C6-C8-C9 0° | 0.01
- 3: C1-C2-N4-C5 179°; C2-N4-C5-C6 -179°; N4-C5-C6-O7 0°; C5-C6-C8-C9 -179° | 0.07
- 4: C1-C2-N4-C5 -177°; C2-N4-C5-C6 177°; N4-C5-C6-O7 -1°; C5-C6-C8-C9 -178° | 0.32
- 5: C1-C2-N4-C5 -171°; C2-N4-C5-C6 89°; N4-C5-C6-O7 50°; C5-C6-C8-C9 -153° | 2.96

CC(=O)Nc1cc(CN)nc(C(=O)O)c1

- 1: C1-C2-N4-C5 -178°; C2-N4-C5-C6 7°; C6-C7-C8-N9 -7°; C7-C8-N9-H23 169°; N10-C11-C12-O13 -180°; hydrogen bond O14-H···N10 1.97 Å | 0.00
- 2: C1-C2-N4-C5 178°; C2-N4-C5-C6 -1°; C6-C7-C8-N9 -118°; C7-C8-N9-H23 -58°; N10-C11-C12-O13 -179°; hydrogen bond O14-H···N10 1.97 Å | 0.50
- 3: C1-C2-N4-C5 176°; C2-N4-C5-C6 4°; C6-C7-C8-N9 -83°; C7-C8-N9-H23 66°; N10-C11-C12-O13 179°; hydrogen bond O14-H···N10 1.97 Å | 1.43
- 4: C1-C2-N4-C5 -178°; C2-N4-C5-C6 178°; C6-C7-C8-N9 -116°; C7-C8-N9-H23 -57°; N10-C11-C12-O13 -179°; hydrogen bond O14-H···N10 1.96 Å | 1.62
- 5: C1-C2-N4-C5 1°; C2-N4-C5-C6 0°; C6-C7-C8-N9 -19°; C7-C8-N9-H23 162°; N10-C11-C12-O13 180°; hydrogen bond O14-H···N10 1.97 Å | 3.12

COC(=O)/C=C\[C@@H](O)Cl

- 1: C1-O2-C3-O4 0°; O2-C3-C5-C6 -178°; C5-C6-C7-O8 -30°; C6-C7-O8-H16 45°; hydrogen bond O8-H···O4 1.70 Å | 0.00
- 2: C1-O2-C3-O4 0°; O2-C3-C5-C6 -177°; C5-C6-C7-O8 139°; C6-C7-O8-H16 -177° | 1.82
- 3: C1-O2-C3-O4 0°; O2-C3-C5-C6 168°; C5-C6-C7-O8 75°; C6-C7-O8-H16 -78°; hydrogen bond O8-H···O4 2.02 Å | 3.09
- 4: C1-O2-C3-O4 0°; O2-C3-C5-C6 12°; C5-C6-C7-O8 143°; C6-C7-O8-H16 -178° | 3.59
- 5: C1-O2-C3-O4 0°; O2-C3-C5-C6 -20°; C5-C6-C7-O8 -24°; C6-C7-O8-H16 49° | 4.14

16
COC(=O)/C=C\[C@@H](O)Cl conformer 1, 0.00 kcal/mol
C -1.9281 1.9980 -1.2065
O -1.7978 0.6832 -0.6476
C -0.5574 0.3485 -0.2910
O 0.3839 1.1050 -0.4259
C -0.5380 -1.0104 0.2805
C 0.5170 -1.6707 0.7748
C 1.9663 -1.2877 0.8621
O 2.4781 -0.4667 -0.0873
Cl 2.1514 -0.5963 2.5621
H -1.6193 2.7448 -0.4806
H -1.3137 2.0871 -2.0978
H -2.9785 2.1040 -1.4481
H -1.5073 -1.4845 0.3271
H 0.3126 -2.6403 1.2123
H 2.5777 -2.1833 0.8962
H 1.8529 0.2693 -0.2305

16
COC(=O)/C=C\[C@@H](O)Cl conformer 2, 1.82 kcal/mol
C -1.4292 -2.6933 -0.8658
O -0.6727 -2.0622 0.1734
C -0.2935 -0.8053 -0.1033
O -0.5627 -0.2459 -1.1393
C 0.4771 -0.2489 1.0301
C 0.9523 0.9974 1.0924
C 0.8045 2.0618 0.0619
O 0.5468 3.2482 0.7288
Cl 2.3828 2.1680 -0.8390
H -1.6728 -3.6792 -0.4888
H -2.3314 -2.1243 -1.0725
H -0.8356 -2.7618 -1.7734
H 0.6504 -0.9268 1.8524
H 1.5072 1.3118 1.9673
H 0.0745 1.8224 -0.7007
H 0.4025 3.9382 0.0767

16
COC(=O)/C=C\[C@@H](O)Cl conformer 3, 3.09 kcal/mol
C -1.4266 2.6209 0.1156
O -1.0765 1.4678 0.8926
C -0.2996 0.5841 0.2631
O 0.0835 0.7339 -0.8795
C 0.0283 -0.5569 1.1379
C 0.5867 -1.6865 0.6902
C 0.9229 -1.9503 -0.7570
O 2.0511 -1.2482 -1.1801
Cl 1.2605 -3.6844 -0.9635
H -1.9968 2.3235 -0.7600
H -2.0248 3.2401 0.7725
H -0.5295 3.1450 -0.2015
H -0.2012 -0.4359 2.1861
H 0.8236 -2.4707 1.3961
H 0.0660 -1.7367 -1.3933
H 1.7325 -0.3456 -1.3192

16
COC(=O)/C=C\[C@@H](O)Cl conformer 4, 3.59 kcal/mol
C 1.7702 -0.1339 -1.8972
O 0.8778 -0.1140 -0.7754
C 0.5150 -1.3305 -0.3371
O 0.9011 -2.3570 -0.8392
C -0.3898 -1.3096 0.8336
C -1.0464 -0.2754 1.3672
C -1.0644 1.1429 0.9131
O -2.3502 1.6179 1.1139
Cl 0.1229 2.0798 1.9257
H 2.0203 0.9035 -2.0857
H 2.6602 -0.7088 -1.6580
H 1.2798 -0.5773 -2.7596
H -0.5147 -2.2888 1.2723
H -1.6733 -0.4497 2.2329
H -0.7127 1.2784 -0.1011
H -2.3958 2.5225 0.7946